Calculated positions (Å), relaxed positions (Å), forces (kcal/mol/Å, ±0.2) and work on the way back, half of force times distance (kcal/mol), distorted molecules. Atoms in the order of the SMILES, hydrogens last

C/C(=C\F)S(C)(=O)=O

Positions:
C1 0.980 -0.807 1.215
C2 0.073 0.275 0.726
C3 -0.789 0.967 1.464
F4 -0.931 0.722 2.768
S5 0.178 0.758 -0.961
C6 -0.559 -0.596 -1.824
O7 1.567 0.791 -1.310
O8 -0.652 1.908 -1.166
H9 0.765 -1.756 0.721
H10 0.853 -0.943 2.285
H11 1.932 -0.569 1.019
H12 -1.415 1.765 1.098
H13 -0.492 -0.343 -2.880
H14 0.003 -1.503 -1.620
H15 -1.597 -0.688 -1.519

Relaxed positions:
C1 0.980 -0.807 1.215
C2 0.073 0.275 0.726
C3 -0.789 0.967 1.464
F4 -0.931 0.722 2.768
S5 0.178 0.758 -0.961
C6 -0.559 -0.596 -1.824
O7 1.567 0.791 -1.310
O8 -0.652 1.908 -1.166
H9 0.765 -1.756 0.721
H10 0.853 -0.943 2.285
H11 2.015 -0.548 1.002
H12 -1.415 1.765 1.098
H13 -0.492 -0.343 -2.880
H14 0.003 -1.503 -1.620
H15 -1.597 -0.688 -1.519

Forces:
C1 -76.9 -20.5 15.6
C2 -2.4 0.5 0.8
C3 0.3 -0.5 -0.2
F4 0.1 0.1 -0.2
S5 -0.5 -0.2 -0.3
C6 0.0 0.1 0.0
O7 0.6 -0.1 0.1
O8 -0.1 0.3 0.1
H9 -1.6 -0.1 0.7
H10 -1.4 -0.4 0.1
H11 82.0 20.6 -16.7
H12 -0.2 0.3 -0.1
H13 0.2 -0.1 0.0
H14 -0.1 0.0 0.0
H15 -0.1 -0.1 0.0

Work:
C1 0.0
C2 0.0
C3 0.0
F4 0.0
S5 0.0
C6 0.0
O7 0.0
O8 0.0
H9 0.0
H10 0.0
H11 3.8
H12 0.0
H13 0.0
H14 0.0
H15 0.0

Sum of the work: 3.8 kcal/mol. Energy above the relaxed shape: 3.4 kcal/mol

CS(=O)(=O)[C@@H](O)CCC(=O)O

Positions:
C1 2.138 -1.766 -1.211
S2 0.504 -1.255 -0.736
O3 -0.269 -2.453 -0.490
O4 0.056 -0.322 -1.760
C5 0.760 -0.393 0.765
O6 1.620 0.690 0.636
C7 -0.599 -0.049 1.424
C8 -1.678 0.541 0.571
C9 -1.372 1.870 -0.064
O10 -0.312 2.466 0.030
O11 -2.426 2.374 -0.736
H12 2.041 -2.217 -2.200
H13 2.526 -2.478 -0.518
H14 2.774 -0.837 -1.277
H15 1.236 -1.096 1.400
H16 1.095 1.427 0.335
H17 -1.013 -0.974 1.858
H18 -0.394 0.634 2.237
H19 -1.977 -0.108 -0.264
H20 -2.590 0.678 1.184
H21 -2.144 3.211 -1.122

Relaxed positions:
C1 2.136 -1.735 -1.232
S2 0.501 -1.254 -0.780
O3 -0.283 -2.429 -0.506
O4 0.035 -0.302 -1.752
C5 0.754 -0.395 0.793
O6 1.629 0.670 0.609
C7 -0.593 -0.053 1.435
C8 -1.691 0.551 0.563
C9 -1.368 1.872 -0.071
O10 -0.317 2.467 -0.002
O11 -2.417 2.367 -0.736
H12 2.048 -2.186 -2.218
H13 2.507 -2.458 -0.512
H14 2.756 -0.845 -1.267
H15 1.260 -1.130 1.422
H16 1.100 1.436 0.329
H17 -0.994 -0.972 1.860
H18 -0.362 0.618 2.264
H19 -1.987 -0.124 -0.239
H20 -2.584 0.704 1.173
H21 -2.128 3.199 -1.132

Forces:
C1 8.3 36.9 -11.6
S2 -1.1 -17.0 -60.1
O3 3.2 15.7 7.2
O4 3.7 -10.8 21.5
C5 -19.8 27.6 25.9
O6 12.9 -18.7 -1.4
C7 5.6 -17.8 3.0
C8 -28.8 8.7 -17.4
C9 10.0 10.3 4.3
O10 -18.3 -5.5 -5.5
O11 8.6 -7.1 6.6
H12 -2.7 2.0 2.6
H13 5.6 -8.8 11.8
H14 -14.5 -24.6 3.0
H15 12.9 -18.2 14.4
H16 -10.0 17.8 -6.2
H17 5.7 7.2 -3.2
H18 6.4 1.4 5.7
H19 1.5 0.5 6.9
H20 9.1 -0.7 -7.2
H21 1.8 1.0 -0.2

Work:
C1 0.7
S2 1.3
O3 0.1
O4 -0.1
C5 0.4
O6 0.3
C7 0.1
C8 0.3
C9 0.0
O10 0.1
O11 0.1
H12 0.0
H13 -0.1
H14 0.2
H15 0.6
H16 0.1
H17 0.1
H18 0.2
H19 0.1
H20 0.1
H21 0.0

Sum of the work: 4.5 kcal/mol. Energy above the relaxed shape: 4.5 kcal/mol

C=C(/C=C\SC)c1ccc(C(F)(F)F)cc1

Positions:
C1 1.866 -0.382 1.475
C2 0.784 -0.631 0.727
C3 -0.385 -1.184 1.480
C4 -0.787 -1.050 2.833
S5 0.064 -0.066 4.001
C6 -1.268 0.113 5.162
C7 0.493 -0.274 -0.636
C8 1.594 -0.379 -1.543
C9 1.208 0.120 -2.790
C10 0.120 0.688 -3.196
C11 -0.068 1.115 -4.649
F12 0.946 0.572 -5.466
F13 -0.139 2.366 -4.916
F14 -1.124 0.572 -5.127
C15 -0.922 0.658 -2.360
C16 -0.791 0.403 -0.951
H17 2.678 0.268 0.983
H18 2.082 -0.772 2.458
H19 -1.051 -1.734 0.892
H20 -1.694 -1.497 3.058
H21 -1.900 0.728 4.657
H22 -0.775 0.652 6.003
H23 -1.679 -0.859 5.581
H24 2.535 -0.647 -1.223
H25 2.194 -0.083 -3.578
H26 -1.925 1.065 -2.783
H27 -1.623 0.362 -0.367

Relaxed positions:
C1 1.882 -0.376 1.433
C2 0.706 -0.585 0.817
C3 -0.446 -1.186 1.495
C4 -0.792 -1.030 2.785
S5 0.052 -0.088 3.983
C6 -1.282 0.097 5.183
C7 0.508 -0.190 -0.599
C8 1.550 -0.272 -1.526
C9 1.365 0.121 -2.844
C10 0.124 0.593 -3.253
C11 -0.095 1.053 -4.663
F12 0.868 0.635 -5.489
F13 -0.129 2.392 -4.747
F14 -1.260 0.610 -5.154
C15 -0.928 0.673 -2.347
C16 -0.735 0.278 -1.032
H17 2.695 0.125 0.929
H18 2.057 -0.715 2.444
H19 -1.101 -1.799 0.888
H20 -1.676 -1.538 3.153
H21 -2.109 0.660 4.760
H22 -0.867 0.647 6.024
H23 -1.624 -0.875 5.530
H24 2.507 -0.668 -1.216
H25 2.175 0.046 -3.554
H26 -1.893 1.039 -2.670
H27 -1.552 0.349 -0.326

Forces:
C1 57.0 38.7 -47.0
C2 -49.8 -19.1 82.6
C3 2.5 12.2 61.1
C4 72.6 25.8 -91.5
S5 7.1 -25.8 -10.4
C6 47.4 -38.9 60.6
C7 6.7 43.1 0.3
C8 -139.3 48.1 -3.2
C9 242.4 -72.5 -41.6
C10 -38.5 26.6 -68.8
C11 61.5 -62.9 -7.7
F12 -12.2 22.6 27.4
F13 8.6 52.2 6.3
F14 -65.7 -26.9 -17.1
C15 -110.6 54.4 61.6
C16 103.2 -58.0 -105.0
H17 -23.0 -27.5 22.1
H18 -8.6 1.4 0.1
H19 -24.6 -21.3 -17.5
H20 -35.1 -17.1 20.2
H21 -57.8 33.6 -16.1
H22 -15.7 -5.6 -10.0
H23 8.8 28.5 -19.4
H24 39.2 -21.4 5.1
H25 -71.8 25.4 41.0
H26 37.8 -18.0 24.4
H27 -42.1 2.1 42.6

Work:
C1 1.6
C2 5.2
C3 0.4
C4 2.3
S5 0.3
C6 0.6
C7 1.9
C8 5.6
C9 20.1
C10 0.6
C11 1.2
F12 0.9
F13 1.3
F14 4.2
C15 1.1
C16 10.8
H17 1.2
H18 0.1
H19 1.3
H20 1.0
H21 4.1
H22 0.6
H23 0.5
H24 -0.3
H25 2.8
H26 2.2
H27 -0.6

Sum of the work: 70.9 kcal/mol. Energy above the relaxed shape: 74.2 kcal/mol